Enthalpies of isomers (calculated, isolated molecules, 298.15 K, ±0.3 kcal/mol)

C6H5F3O4:

| isomer | enthalpy above the lowest of these (kcal/mol) |
| --- | --- |
| O=C(O)CC(=O)/C=C/OC(F)(F)F | 0.0 |
| O=C(O)CC(=O)/C=C\OC(F)(F)F | 1.0 |

C7H14O2S:

| isomer | enthalpy above the lowest of these (kcal/mol) |
| --- | --- |
| CC[C@@H]1CC[C@H]1S(C)(=O)=O | 0.0 |
| CC[C@@H]1CC[C@@H]1S(C)(=O)=O | 2.1 |

C5H6N2S:

| isomer | enthalpy above the lowest of these (kcal/mol) |
| --- | --- |
| Nc1cc(S)ccn1 | 0.0 |
| Nc1ccc(S)cn1 | 1.5 |
| Nc1ccnc(S)c1 | 1.7 |
| Nc1cccnc1S | 4.2 |
| Cc1cnc(S)nc1 | 6.7 |
| CSc1cnccn1 | 15.0 |

C17H16N4O2S:

| isomer | enthalpy above the lowest of these (kcal/mol) |
| --- | --- |
| Cc1nc(N)cc2cc(/N=C/c3ccccc3S(N)(=O)=O)ccc12 | 0.0 |
| Cc1nc(N)cc2cc(/N=C\c3ccccc3S(N)(=O)=O)ccc12 | 4.3 |